## Reaction enthalpies from bond strengths, calculated (gas phase, 298.15 K, bond dissociation enthalpies in kJ/mol, from a machine-learned potential, ±3 kJ/mol)

CN=C(C[Si](C)(C)C)C(=O)OC + hydrogen peroxide (OO) → methanol (CO) + COC(=O)C(C[Si](C)(C)C)=NO
Broken: C-N in CN=C(C[Si](C)(C)C)C(=O)OC 307.7, O-O in hydrogen peroxide (OO) 209.5
Formed: C-O in methanol (CO) 384.1, N-O in COC(=O)C(C[Si](C)(C)C)=NO 266.9
ΔH = 517.2 - 651.0 = -133.8 kJ/mol

CN=C(Cc1ccc(Cl)cc1)S(C)=O + hydrogen sulfide (S) → SCc1ccc(Cl)cc1 + CN=CS(C)=O
Broken: C-C in CN=C(Cc1ccc(Cl)cc1)S(C)=O 318.3, S-H in hydrogen sulfide (S) 380.5
Formed: C-S in SCc1ccc(Cl)cc1 259.2, C-H in CN=CS(C)=O 396.8
ΔH = 698.8 - 656.0 = 42.8 kJ/mol

CN=C(Cc1ccccc1)CC1CO1 + hydrogen fluoride (F) → CN=C(CF)CC1CO1 + benzene (c1ccccc1)
Broken: C-C in CN=C(Cc1ccccc1)CC1CO1 390.8, F-H in hydrogen fluoride (F) 570.3
Formed: C-F in CN=C(CF)CC1CO1 419.9, C-H in benzene (c1ccccc1) 471.0
ΔH = 961.1 - 890.9 = 70.2 kJ/mol

CN=C(Cc1ccco1)c1ccc([N+](=O)[O-])cc1 + hydrogen ([H][H]) → furan (c1ccoc1) + CN=C(C)c1ccc([N+](=O)[O-])cc1
Broken: C-C in CN=C(Cc1ccco1)c1ccc([N+](=O)[O-])cc1 426.0, H-H in hydrogen ([H][H]) 435.4
Formed: C-H in furan (c1ccoc1) 501.7, C-H in CN=C(C)c1ccc([N+](=O)[O-])cc1 383.6
ΔH = 861.4 - 885.3 = -23.9 kJ/mol

CN=C(Cc1cccs1)C(=O)O + hydrogen chloride (Cl) → CN=C(Cc1ccc(Cl)s1)C(=O)O + hydrogen ([H][H])
Broken: C-H in CN=C(Cc1cccs1)C(=O)O 493.0, Cl-H in hydrogen chloride (Cl) 431.1
Formed: C-Cl in CN=C(Cc1ccc(Cl)s1)C(=O)O 409.5, H-H in hydrogen ([H][H]) 435.4
ΔH = 924.1 - 844.9 = 79.2 kJ/mol